Geometry (calculated, isolated molecules, Å, at the energy minimum)

C=CC[C@H](/C=C/C)OC=C, C9H14O

24
C=CC[C@H](/C=C/C)OC=C
C -0.1293 -0.5500 0.3585
C -0.7878 -2.8370 1.1355
C -1.3895 2.1461 -0.1467
H -0.4576 -0.1181 1.2978
H -1.0796 -2.3365 2.0567
C -0.2332 -1.8610 0.1490
H -0.2586 1.9883 -1.9446
H -3.1357 2.7118 0.8890
C -0.7201 1.3283 -1.2066
H 2.4607 -1.2296 -0.5217
H -0.7505 2.8073 0.4262
H 0.1056 -2.2655 -0.8012
C -2.6942 2.0981 0.1172
H 0.8278 -0.1296 -1.5009
H -3.3548 1.4444 -0.4378
C 3.0686 -0.4238 -0.1465
O 1.3607 1.2951 -0.1055
H -1.6614 -3.3488 0.7305
H 4.1080 -0.6207 0.0618
H -1.4574 0.7094 -1.7195
C 2.6061 0.8032 0.0970
H 3.2446 1.5768 0.4995
H -0.0520 -3.6046 1.3775
C 0.3798 0.4164 -0.6652

Rotational constants (GHz): 1.320, 1.028, 0.636

C=CC[C@H](/C=C\C)OC=C, C9H14O

24
C=CC[C@H](/C=C\C)OC=C
H 0.6574 0.3809 0.4402
C 2.9485 -0.1330 -0.5765
O 1.0985 1.2028 -1.3951
C -1.6731 1.7266 0.7198
H -1.9783 -1.2508 0.1318
H -2.2604 0.6172 2.4487
H -1.2600 2.0137 2.7967
H -1.3100 1.9077 -1.3306
C -1.4056 1.1940 2.0923
H 4.0132 -0.2823 -0.6545
C 2.3931 0.8148 -1.3353
H 2.9867 1.4054 -2.0186
C 0.1766 0.5359 -0.5268
C -0.5834 -2.7921 0.3529
H 2.3975 -0.7581 0.1080
H -1.1822 -3.3500 1.0582
C -1.0116 -1.6418 -0.1662
C -0.9970 1.4532 -0.3975
H -2.5150 2.4045 0.6358
H -0.8007 -0.6179 -2.0339
H 0.6817 -1.3533 -1.4257
H -0.5330 0.5476 2.1309
C -0.2194 -0.8166 -1.1304
H 0.3765 -3.2086 0.0756

Rotational constants (GHz): 1.376, 1.023, 0.723